# Reaction energies (computed, isolated molecules, 298.15 K, ±0.6 kcal/mol)

reaction                                                                                                      ΔH (kcal/mol)  Gibbs energy of reaction (kcal/mol)
propane (CCC) + Cc1cc(N)[nH]n1 = CC(C)c1cc(N)[nH]n1 + methane (C)                                             -3.8           -1.9
CC(C)c1n[nH]c(N)c1Cl + hydrogen chloride (Cl) = CC(C)c1cc(N)[nH]n1 + chlorine (ClCl)                          27.8           27.0
CC(C)c1n[nH]c(N)c1[N+](=O)[O-] + water (O) = CC(C)c1cc(N)[nH]n1 + nitric acid (O[N+](=O)[O-])                 34.7           32.1
CC(CCl)c1cc(N)[nH]n1 + hydrogen chloride (Cl) = CC(C)c1cc(N)[nH]n1 + chlorine (ClCl)                          29.0           28.5
CC(C)(Cl)c1cc([N+](=O)[O-])[nH]n1 + hydrogen chloride (Cl) = CC(C)c1cc([N+](=O)[O-])[nH]n1 + chlorine (ClCl)  30.9           29.8
CC(CCl)c1cc([N+](=O)[O-])[nH]n1 + hydrogen chloride (Cl) = CC(C)c1cc([N+](=O)[O-])[nH]n1 + chlorine (ClCl)    28.3           27.5
CC(C)c1cc(N)[nH]n1 + 2 water (O) = CC(C)c1cc([N+](=O)[O-])[nH]n1 + 3 hydrogen ([H][H])                        110.6          108.0